# Conformers of CCO[C@H]1CC[C@@H](NC(=O)Nc2ccccc2)N[C@@H](CC)C1 (calculated, gas phase, atoms numbered as in the SMILES, hydrogens last, machine-learned potential, ±0.4 kJ/mol)

| conformer | shape | ΔE (kJ/mol) |
| --- | --- | --- |
| 1 | C1-C2-O3-C4 -171°; C2-O3-C4-C5 166°; C6-C7-N8-C9 -171°; C7-N8-C9-O10 11°; N8-C9-N11-C12 178° | 0.0 |
| 2 | C1-C2-O3-C4 -171°; C2-O3-C4-C5 165°; C6-C7-N8-C9 -78°; C7-N8-C9-O10 -7°; N8-C9-N11-C12 5° | 2.2 |
| 3 | C1-C2-O3-C4 85°; C2-O3-C4-C5 86°; C6-C7-N8-C9 -72°; C7-N8-C9-O10 -9°; N8-C9-N11-C12 176° | 6.9 |
| 4 | C1-C2-O3-C4 -84°; C2-O3-C4-C5 148°; C6-C7-N8-C9 -73°; C7-N8-C9-O10 -11°; N8-C9-N11-C12 178° | 8.7 |
| 5 | C1-C2-O3-C4 -70°; C2-O3-C4-C5 -38°; C6-C7-N8-C9 -160°; C7-N8-C9-O10 153°; N8-C9-N11-C12 -179°; hydrogen bond N11-H···N18 2.00 Å | 12.2 |